A distorted molecule: computed positions (Å), relaxed positions (Å), forces (eV/Å, ±0.009) and work on the way back, half of force times distance (eV); atoms in the order of the SMILES, hydrogens last

C=C[C@H](N=C=O)Oc1ccccc1

22
positions, relaxed positions, forces, work
C 3.704 1.025 -0.921 3.704 1.025 -0.921 -0.062 -0.022 0.021 0.000
C 2.397 1.221 -1.058 2.397 1.221 -1.058 -0.192 0.350 -0.978 0.000
C 1.352 0.763 -0.086 1.352 0.763 -0.086 -2.699 4.073 -7.474 0.000
N 1.829 0.329 0.977 1.900 -0.027 0.991 4.822 -11.956 10.493 2.373
C 2.138 -1.213 1.039 2.138 -1.213 1.039 -0.256 4.666 -1.280 0.000
O 2.398 -2.334 1.219 2.398 -2.334 1.219 -0.789 2.296 0.210 0.000
O 0.394 0.054 -0.838 0.394 0.054 -0.838 -0.387 -0.490 -0.070 0.000
C -0.844 -0.147 -0.275 -0.844 -0.147 -0.275 0.103 -0.044 -0.047 0.000
C -1.792 -0.713 -1.123 -1.792 -0.713 -1.123 -0.049 -0.023 0.005 0.000
C -3.076 -0.953 -0.657 -3.076 -0.953 -0.657 0.011 0.003 0.005 0.000
C -3.422 -0.631 0.654 -3.422 -0.631 0.654 0.024 -0.011 -0.023 0.000
C -2.467 -0.075 1.491 -2.467 -0.075 1.491 -0.013 0.007 -0.019 0.000
C -1.170 0.168 1.040 -1.170 0.168 1.040 -0.074 0.035 0.030 0.000
H 4.398 1.396 -1.660 4.398 1.396 -1.660 -0.004 -0.033 -0.024 0.000
H 4.109 0.499 -0.069 4.109 0.499 -0.069 -0.007 0.039 0.053 0.000
H 1.997 1.757 -1.910 1.997 1.757 -1.910 0.123 0.036 -0.107 0.000
H 0.874 1.630 0.375 0.874 1.630 0.375 -0.518 1.061 -0.806 0.000
H -1.506 -0.953 -2.137 -1.506 -0.953 -2.137 0.000 0.005 0.006 0.000
H -3.808 -1.391 -1.321 -3.808 -1.391 -1.321 -0.009 0.004 -0.003 0.000
H -4.422 -0.819 1.015 -4.422 -0.819 1.015 -0.034 -0.009 0.013 0.000
H -2.720 0.170 2.513 -2.720 0.170 2.513 -0.001 0.004 -0.003 0.000
H -0.436 0.573 1.718 -0.436 0.573 1.718 0.012 0.009 -0.004 0.000

Sum of the work: 2.373 eV. Energy above the relaxed shape: 3.406 eV